**Isomers (computed, gas phase, 298.15 K)**

C6H12BrN3O (±0.9 kJ/mol)

| isomer | relative enthalpy (kJ/mol) |
| --- | --- |
| NN[C@]1(Br)CC[C@@H](C(N)=O)C1 | 2.7 |
| NN[C@]1(Br)CC[C@H](C(N)=O)C1 | 0.0 |

C16H19ClO (±3 kJ/mol)

| isomer | relative enthalpy (kJ/mol) |
| --- | --- |
| C=C[C@H](OC/C=C/c1ccc(Cl)cc1)C1CCC1 | 116.2 |
| C=C[C@H](CC(C)=O)C[C@H](C=C)c1ccc(Cl)cc1 | 0.0 |

C7H15N (±1.5 kJ/mol)

| isomer | relative enthalpy (kJ/mol) |
| --- | --- |
| CNC1CCCCC1 | 39.3 |
| C[C@@H]1CC[C@@H](N)CC1 | 0.0 |
| C=CC[C@H](C)CCN | 99.4 |
| CC(C)(C)[C@H]1CCN1 | 111.4 |
| CC[C@H]1CC[C@@H]1CN | 108.3 |
| CN(C)C1CCCC1 (dimethylaminocyclopentane) | 83.0 |

C9H9Cl (±0.8 kJ/mol)

| isomer | relative enthalpy (kJ/mol) |
| --- | --- |
| CC#C[C@@H]1C=C[C@H](Cl)C=C1 | 1.2 |
| CC#C[C@@H]1C=C[C@@H](Cl)C=C1 | 0.0 |

C8H14FP (±0.8 kJ/mol)

| isomer | relative enthalpy (kJ/mol) |
| --- | --- |
| CP(C)/C(=C\CF)C1CC1 | 1.6 |
| CP(C)/C(=C/CF)C1CC1 | 0.0 |

C11H13F2N5O3 (±1.3 kJ/mol)

| isomer | relative enthalpy (kJ/mol) |
| --- | --- |
| O=[N+]([O-])c1cc(F)c(F)c(/N=N/[C@H]2CC[C@@H](NO)NC2)c1 | 1.9 |
| O=[N+]([O-])c1cc(F)c(F)c(/N=N/[C@H]2CC[C@H](NO)NC2)c1 | 0.0 |

C13H14F3N3S (±4 kJ/mol)

| isomer | relative enthalpy (kJ/mol) |
| --- | --- |
| CC(C)(CCc1nc(C(F)(F)F)ns1)c1cccnc1 | 0.0 |
| FC(F)(F)[C@H]1c2ncncc2[C@H]1/N=C/[C@H]1CCCSC1 | 161.1 |

C9H15N5O3S (±1.2 kJ/mol)

| isomer | relative enthalpy (kJ/mol) |
| --- | --- |
| O=S(=O)(Nc1nnc[nH]1)[C@H]1CCC[C@H](/C=N\O)C1 | 4.3 |
| O=S(=O)(Nc1nnc[nH]1)[C@H]1CCC[C@@H](/C=N\O)C1 | 1.9 |
| O=S(=O)(Nc1nnc[nH]1)[C@H]1CCC[C@H](/C=N/O)C1 | 1.6 |
| O=S(=O)(Nc1nnc[nH]1)[C@H]1CCC[C@@H](/C=N/O)C1 | 0.0 |